**Enthalpies of isomers, calculated (isolated molecules, 298.15 K)**

C6H13BO2 (±0.8 kJ/mol):

isomer	ΔH relative to the lowest isomer listed (kJ/mol)
C[C@H]1CCC[C@@H]1B(O)O	0
C[C@H]1CCC[C@H]1B(O)O	5

C10H16N2OSi (±1 kJ/mol):

isomer	ΔH relative to the lowest isomer listed (kJ/mol)
C[Si](C)(C)C/C(=N\O)c1ccncc1	0
C[Si](C)(C)C/C(=N/O)c1ccncc1	15

C6H7F3O5S (±1 kJ/mol):

isomer	ΔH relative to the lowest isomer listed (kJ/mol)
CS(=O)(=O)/C=C/C(=O)OCOC(F)(F)F	0
CS(=O)(=O)/C=C\C(=O)OCOC(F)(F)F	14

C14H15N (±3 kJ/mol):

isomer	ΔH relative to the lowest isomer listed (kJ/mol)
NCc1ccc(Cc2ccccc2)cc1	0
NCc1ccc2cccc(C3CC3)c2c1	57
NCc1cccc2ccc(C3CC3)cc12	57
C=Cc1ccc2cccc(N(C)C)c2c1	61
C=Cc1cccc2ccc(N(C)C)cc12	63
C#Cc1cccc2cc(C(C)(C)C)[nH]c12	102
C#Cc1cc2cccc(C(C)(C)C)c2[nH]1	123
c1cc2c(C3CC3)c[nH]c2cc1C1CC1	145

C6H8F3NO2 (±2 kJ/mol):

isomer	ΔH relative to the lowest isomer listed (kJ/mol)
NC[C@H]1C[C@H](C(F)(F)F)C(=O)O1	0
O=C1C[C@H](CO)CN1C(F)(F)F	13
CO[C@H]1CC(=O)N(C(F)(F)F)C1	54

C18H19N3O2 (±4 kJ/mol):

isomer	ΔH relative to the lowest isomer listed (kJ/mol)
C=C[C@H]1NCC[C@H]1NC(=O)c1ccc2cc(C(N)=O)ccc2c1	0
O=C(Oc1cncnc1/C=N/c1ccccc1)C1CCCCC1	80
O=C(Oc1ccccc1/N=N/c1ccccc1)[C@H]1CCCNC1	172
COc1c[nH]cc1[C@H](COc1ccccc1)Nc1ccncc1	191

C5H10OS (±0.7 kJ/mol):

isomer	ΔH relative to the lowest isomer listed (kJ/mol)
C[C@H]1CO[C@@H](S)C1	0
C[C@H]1CO[C@H](S)C1	1

C15H23N3O2S3 (±1.4 kJ/mol):

isomer	ΔH relative to the lowest isomer listed (kJ/mol)
CC[C@]12N[C@@H](NN)S[C@H]1[C@H](Cc1cccc(S(C)(=O)=O)c1)CS2	0
CC[C@]12N[C@H](NN)S[C@H]1[C@H](Cc1cccc(S(C)(=O)=O)c1)CS2	12
CC[C@]12N[C@H](NN)S[C@@H]1[C@@H](Cc1cccc(S(C)(=O)=O)c1)CS2	59
CC[C@]12N[C@H](NN)S[C@@H]1[C@H](Cc1cccc(S(C)(=O)=O)c1)CS2	67